A relaxed molecule, calculated positions (Å). Atoms in no particular order

22
C7H14O
H 1.997 1.003 2.233
H -0.339 2.049 1.775
H 1.039 0.033 -2.370
O -0.623 -1.055 -2.953
C 0.531 -0.913 -2.144
H -1.714 0.982 1.491
C 0.222 -0.986 -0.681
C -1.471 0.069 -2.876
H 2.163 -0.753 2.238
C 0.194 -0.046 1.654
C 0.488 -0.009 0.186
H 1.188 -1.733 -2.436
H 1.271 0.057 3.532
H -0.256 -1.899 -0.337
H -1.827 0.239 -1.857
H -0.979 1.073 3.097
H 0.957 0.903 -0.182
H -0.955 0.971 -3.220
H -2.319 -0.127 -3.525
H -0.279 -1.004 1.881
C 1.484 0.067 2.463
C -0.771 1.079 2.026

Bonds of each atom but hydrogen, with their lengths:
O4: C5 1.416, C8 1.410
C5: H3 1.097, O4 1.416, C7 1.497, H12 1.091
C7: C5 1.497, C11 1.333, H14 1.086
C8: O4 1.410, H15 1.093, H18 1.095, H19 1.086
C10: C11 1.498, H20 1.092, C21 1.527, C22 1.528
C11: C7 1.333, C10 1.498, H17 1.090
C21: H1 1.092, H9 1.088, C10 1.527, H13 1.090
C22: H2 1.091, H6 1.089, C10 1.528, H16 1.091

Double bond: C7=C11

SMILES: COC/C=C/C(C)C

Atoms in the order of the SMILES: C8, O4, C5, C7, C11, C10, C22, C21